Effects of one substituent (computed, gas phase, 298.15 K, ±2 kJ/mol)

Bond dissociation enthalpy

substituent: molecule, product, bond dissociation enthalpy (kJ/mol)
4-chlorophenyl: Clc1ccc(C(Cl)Cc2ccco2)cc1, Cl[C](Cc1ccco1)c1ccc(Cl)cc1 + [H], 366.2
4-fluorophenyl: Fc1ccc(C(Cl)Cc2ccco2)cc1, Fc1ccc([C](Cl)Cc2ccco2)cc1 + [H], 370.8
cyano: N#CC(Cl)Cc1ccco1, N#C[C](Cl)Cc1ccco1 + [H], 375.9
amino: NC(Cl)Cc1ccco1, N[C](Cl)Cc1ccco1 + [H], 395.8
chloro: ClC(Cl)Cc1ccco1, Cl[C](Cl)Cc1ccco1 + [H], 401.6
methyl: CC(Cl)Cc1ccco1, C[C](Cl)Cc1ccco1 + [H], 405.9
allyl: C=CCC(Cl)Cc1ccco1, C=CC[C](Cl)Cc1ccco1 + [H], 405.9
H: ClCCc1ccco1, Cl[CH]Cc1ccco1 + [H], 412.1

Deprotonation enthalpy

substituent: molecule, product, deprotonation enthalpy (kJ/mol)
hydroxy: NC(=O)CCCCCO, NC(=O)[CH-]CCCCO, 1511.9
bromo: NC(=O)CCCCCBr, NC(=O)[CH-]CCCCBr, 1529.0
nitro: NC(=O)CCCCC[N+](=O)[O-], NC(=O)[CH-]CCCC[N+](=O)[O-], 1530.8
fluoro: NC(=O)CCCCCF, NC(=O)[CH-]CCCCF, 1540.8
tert-butyl: CC(C)(C)CCCCCC(N)=O, CC(C)(C)CCCC[CH-]C(N)=O, 1545.9
ethynyl: C#CCCCCCC(N)=O, C#CCCCC[CH-]C(N)=O, 1557.2
methylthio: CSCCCCCC(N)=O, CSCCCC[CH-]C(N)=O, 1558.6
amino: NCCCCCC(N)=O, NCCCC[CH-]C(N)=O, 1564.6